# Computed conformers (isolated molecules, atoms numbered as in the SMILES, hydrogens last, ±0.1 kcal/mol)

## FCCOc1ncn[nH]1

conformer	shape	ΔE (kcal/mol)
1	F1-C2-C3-O4 67°; C2-C3-O4-C5 79°; C3-O4-C5-N6 2°	0.00
2	F1-C2-C3-O4 69°; C2-C3-O4-C5 180°; C3-O4-C5-N6 -4°	0.40
3	F1-C2-C3-O4 173°; C2-C3-O4-C5 82°; C3-O4-C5-N6 -4°	1.30
4	F1-C2-C3-O4 180°; C2-C3-O4-C5 180°; C3-O4-C5-N6 1°	1.57

## O=C(OCCNc1ccccc1)Sc1nnccc1/C=N/O

conformer	shape	ΔE (kcal/mol)
1	O1-C2-O3-C4 2°; C2-O3-C4-C5 -91°; O3-C4-C5-N6 -69°; C4-C5-N6-C7 177°; C5-N6-C7-C8 -167°	0.00
2	O1-C2-O3-C4 -5°; C2-O3-C4-C5 -96°; O3-C4-C5-N6 65°; C4-C5-N6-C7 -175°; C5-N6-C7-C8 -171°	0.94
3	O1-C2-O3-C4 -9°; C2-O3-C4-C5 175°; O3-C4-C5-N6 57°; C4-C5-N6-C7 -111°; C5-N6-C7-C8 -157°	1.81
4	O1-C2-O3-C4 -8°; C2-O3-C4-C5 -170°; O3-C4-C5-N6 62°; C4-C5-N6-C7 -175°; C5-N6-C7-C8 163°	2.03
5	O1-C2-O3-C4 5°; C2-O3-C4-C5 -78°; O3-C4-C5-N6 -58°; C4-C5-N6-C7 177°; C5-N6-C7-C8 23°	4.41